Calculated conformers (gas phase, atoms numbered as in the SMILES, hydrogens last, ±0.1 kcal/mol):

**C=CO[C@@H](/C=C\Br)CCO**

conformer  shape                                                                                       energy above the lowest (kcal/mol)
1          C1-C2-O3-C4 1°; C2-O3-C4-C5 73°; O3-C4-C5-C6 -143°; O3-C4-C8-C9 57°; C4-C8-C9-O10 -77°      0.00
2          C1-C2-O3-C4 0°; C2-O3-C4-C5 75°; O3-C4-C5-C6 -142°; O3-C4-C8-C9 54°; C4-C8-C9-O10 57°       0.88
3          C1-C2-O3-C4 0°; C2-O3-C4-C5 74°; O3-C4-C5-C6 -142°; O3-C4-C8-C9 -53°; C4-C8-C9-O10 -67°     2.03
4          C1-C2-O3-C4 -173°; C2-O3-C4-C5 72°; O3-C4-C5-C6 -125°; O3-C4-C8-C9 62°; C4-C8-C9-O10 63°    2.18
5          C1-C2-O3-C4 -169°; C2-O3-C4-C5 70°; O3-C4-C5-C6 -127°; O3-C4-C8-C9 169°; C4-C8-C9-O10 -63°  3.20

**O=C(O)c1ncncn1**

conformer  shape                                                                 energy above the lowest (kcal/mol)
1          O1-C2-O3-H10 180°; O1-C2-C4-N5 -180°; hydrogen bond O3-H···N5 2.00 Å  0.00
2          O1-C2-O3-H10 0°; O1-C2-C4-N5 179°                                     1.87

**NC(=O)[C@@H]1O[C@@H]1N**

conformer  shape                                                                               energy above the lowest (kcal/mol)
1          H8-N1-C2-O3 163°; N1-C2-C4-O5 8°; O5-C6-N7-H12 -43°                                 0.00
2          H8-N1-C2-O3 -6°; N1-C2-C4-O5 -4°; O5-C6-N7-H12 124°                                 2.02
3          H8-N1-C2-O3 0°; N1-C2-C4-O5 106°; O5-C6-N7-H12 95°; hydrogen bond N1-H···N7 2.28 Å  5.57

**NC(=O)[C@@H]1O[C@H]1N**

conformer  shape                                                   energy above the lowest (kcal/mol)
1          H8-N1-C2-O3 169°; N1-C2-C4-O5 9°; O5-C6-N7-H12 41°      0.00
2          H8-N1-C2-O3 8°; N1-C2-C4-O5 9°; O5-C6-N7-H12 57°        2.07
3          H8-N1-C2-O3 -177°; N1-C2-C4-O5 122°; O5-C6-N7-H12 -81°  6.91